Reaction enthalpies from bond strengths, calculated (gas phase, 298.15 K, bond dissociation enthalpies in kJ/mol, from a machine-learned potential, ±3 kJ/mol):

CC(C)(C)c1cccc(C(=O)CF)c1 + F -> FCF + CC(C)(C)c1cccc(C=O)c1: ΔH 30.5 kJ/mol
  broken: C-C in CC(C)(C)c1cccc(C(=O)CF)c1 341.5, F-H in F 570.3
  formed: C-F in FCF 500.5, C-H in CC(C)(C)c1cccc(C=O)c1 380.8

CC(C)(C)c1cccc(C(=O)CO)c1 + ClCl -> CC(C)(CCl)c1cccc(C(=O)CO)c1 + Cl: ΔH -118.9 kJ/mol
  broken: C-H in CC(C)(C)c1cccc(C(=O)CO)c1 427.5, Cl-Cl in ClCl 242.0
  formed: C-Cl in CC(C)(CCl)c1cccc(C(=O)CO)c1 357.3, H-Cl in Cl 431.1

CC(C)CC(=O)c1cccc(Br)c1 + O -> CC(O)CC(=O)c1cccc(Br)c1 + C: ΔH 19.4 kJ/mol
  broken: C-C in CC(C)CC(=O)c1cccc(Br)c1 369.8, O-H in O 496.4
  formed: C-O in CC(O)CC(=O)c1cccc(Br)c1 408.8, C-H in C 438.0

CC(C)CC(=O)c1cccc(C#N)c1 + Cl -> CC(C)CC(=O)c1cccc(Cl)c1 + C#N: ΔH 55.4 kJ/mol
  broken: C-C in CC(C)CC(=O)c1cccc(C#N)c1 556.4, Cl-H in Cl 431.1
  formed: C-Cl in CC(C)CC(=O)c1cccc(Cl)c1 403.8, C-H in C#N 528.3

CC(C)CC(=O)c1cccc(C(F)(F)F)c1 + N -> CC(C)N + CC(=O)c1cccc(C(F)(F)F)c1: ΔH 30.6 kJ/mol
  broken: C-C in CC(C)CC(=O)c1cccc(C(F)(F)F)c1 346.1, N-H in N 448.6
  formed: C-N in CC(C)N 359.6, C-H in CC(=O)c1cccc(C(F)(F)F)c1 404.5

CC(C)CC(=O)c1cccc(CN)c1 + F -> CF + CCCC(=O)c1cccc(CN)c1: ΔH 65.2 kJ/mol
  broken: C-C in CC(C)CC(=O)c1cccc(CN)c1 371.0, F-H in F 570.3
  formed: C-F in CF 461.5, C-H in CCCC(=O)c1cccc(CN)c1 414.6